Calculated bonds broken and formed (gas phase, 298.15 K, bond dissociation enthalpies in kJ/mol, ±2 kJ/mol):

C#Cc1cc(Cc2ccccc2)ccc1CC + S (hydrogen sulfide) -> CCS + C#Cc1cccc(Cc2ccccc2)c1; broken C-C in C#Cc1cc(Cc2ccccc2)ccc1CC 437.2, S-H in S (hydrogen sulfide) 380.5; formed C-S in CCS 310.7, C-H in C#Cc1cccc(Cc2ccccc2)c1 477.7; ΔH 817.7 - 788.4 = 29.3 kJ/mol

CC(C)(C)c1ccc(Br)nn1 + [H][H] (hydrogen) -> CC(C)(C)c1cccnn1 + Br (hydrogen bromide); broken C-Br in CC(C)(C)c1ccc(Br)nn1 326.2, H-H in [H][H] (hydrogen) 435.4; formed C-H in CC(C)(C)c1cccnn1 456.4, Br-H in Br (hydrogen bromide) 364.7; ΔH 761.6 - 821.1 = -59.5 kJ/mol

O=[N+]([O-])c1cccc([N+](=O)[O-])c1 + C (methane) -> Cc1cccc([N+](=O)[O-])c1 + O=[NH+][O-]; broken C-N in O=[N+]([O-])c1cccc([N+](=O)[O-])c1 298.2, C-H in C (methane) 438.0; formed C-C in Cc1cccc([N+](=O)[O-])c1 436.6, N-H in O=[NH+][O-] 294.5; ΔH 736.2 - 731.1 = 5.1 kJ/mol